**Computed heats of reaction (gas phase, 298.15 K, ±0.5 to 1 kcal/mol)**

{"reaction": "CC(C)(C)c1cc2ccc(C=O)cc2o1 + C ⇌ C=O + Cc1ccc2cc(C(C)(C)C)oc2c1", "type": "exchange of groups with methane", "heat_of_reaction_kcal_per_mol": 13.9, "gibbs_energy_of_reaction_kcal_per_mol": 11.8}
{"reaction": "CC(C)(C)c1cc2ccc(C=O)cc2o1 + O[N+](=O)[O-] ⇌ CC(C)(C)c1oc2cc(C=O)ccc2c1[N+](=O)[O-] + O", "type": "nitration of the aromatic ring with nitric acid", "heat_of_reaction_kcal_per_mol": -23.6, "gibbs_energy_of_reaction_kcal_per_mol": -21.6}
{"reaction": "CC(C)(C)c1cc2ccc(C=O)cc2o1 + ClCl ⇌ CC(C)(CCl)c1cc2ccc(C=O)cc2o1 + Cl", "type": "chlorination of a saturated carbon", "heat_of_reaction_kcal_per_mol": -28.0, "gibbs_energy_of_reaction_kcal_per_mol": -27.2}
{"reaction": "CC(C)(C)c1cc2ccc(C=O)cc2o1 + O[N+](=O)[O-] ⇌ CC(C)(C)c1cc2cc([N+](=O)[O-])c(C=O)cc2o1 + O", "type": "nitration of the aromatic ring with nitric acid", "heat_of_reaction_kcal_per_mol": -25.0, "gibbs_energy_of_reaction_kcal_per_mol": -23.6}
{"reaction": "CC(C)(C)c1cc2ccc(C=O)cc2o1 + OO ⇌ CC(C)(C)c1cc2ccc(C(=O)O)cc2o1 + O", "type": "oxidation of the C(=O)-H group with hydrogen peroxide", "heat_of_reaction_kcal_per_mol": -86.9, "gibbs_energy_of_reaction_kcal_per_mol": -85.5}
{"reaction": "CC(C)(C)c1cc2ccc(C=O)cc2o1 + ClCl ⇌ CC(C)(C)c1cc2ccc(C=O)c(Cl)c2o1 + Cl", "type": "chlorination of the aromatic ring", "heat_of_reaction_kcal_per_mol": -25.9, "gibbs_energy_of_reaction_kcal_per_mol": -25.3}
{"reaction": "CC(C)(C)c1cc2ccc(C=O)cc2o1 + CO ⇌ COC(O)c1ccc2cc(C(C)(C)C)oc2c1", "type": "addition of methanol to the carbonyl group", "heat_of_reaction_kcal_per_mol": -7.3, "gibbs_energy_of_reaction_kcal_per_mol": 5.3}
{"reaction": "CC(C)(C)c1cc2ccc(C=O)cc2o1 + [H][H] ⇌ CC(C)(C)c1cc2ccc(CO)cc2o1", "type": "hydrogenation of the C=O bond", "heat_of_reaction_kcal_per_mol": -12.8, "gibbs_energy_of_reaction_kcal_per_mol": -4.5}
{"reaction": "Sc1ccc2cccc(-c3ccccc3)c2c1 + ClCl ⇌ Sc1ccc2c(Cl)ccc(-c3ccccc3)c2c1 + Cl", "type": "chlorination of the aromatic ring", "heat_of_reaction_kcal_per_mol": -29.2, "gibbs_energy_of_reaction_kcal_per_mol": -28.5}
{"reaction": "Sc1ccc2cccc(-c3ccccc3)c2c1 + O[N+](=O)[O-] ⇌ O=[N+]([O-])c1cc(S)cc2c(-c3ccccc3)cccc12 + O", "type": "nitration of the aromatic ring with nitric acid", "heat_of_reaction_kcal_per_mol": -25.9, "gibbs_energy_of_reaction_kcal_per_mol": -24.3}
{"reaction": "Sc1ccc2cccc(-c3ccccc3)c2c1 + ClCl ⇌ Sc1ccc2cccc(-c3ccc(Cl)cc3)c2c1 + Cl", "type": "chlorination of the aromatic ring", "heat_of_reaction_kcal_per_mol": -29.4, "gibbs_energy_of_reaction_kcal_per_mol": -28.6}
{"reaction": "Sc1ccc2cccc(-c3ccccc3)c2c1 + O[N+](=O)[O-] ⇌ O=[N+]([O-])c1ccccc1-c1cccc2ccc(S)cc12 + O", "type": "nitration of the aromatic ring with nitric acid", "heat_of_reaction_kcal_per_mol": -27.3, "gibbs_energy_of_reaction_kcal_per_mol": -25.4}
{"reaction": "CC(=O)NCOC(=O)c1cccc(S)c1 + ClCl ⇌ CC(=O)NCOC(=O)c1cc(S)cc(Cl)c1 + Cl", "type": "chlorination of the aromatic ring", "heat_of_reaction_kcal_per_mol": -28.5, "gibbs_energy_of_reaction_kcal_per_mol": -27.8}
{"reaction": "CC(=O)NCOC(=O)c1cccc(S)c1 + O ⇌ CC(=O)NCO + O=C(O)c1cccc(S)c1", "type": "hydrolysis of the C(=O)-O bond", "heat_of_reaction_kcal_per_mol": 3.0, "gibbs_energy_of_reaction_kcal_per_mol": 0.9}
{"reaction": "CC(=O)NCOC(=O)c1cccc(S)c1 + ClCl ⇌ CC(=O)NC(Cl)OC(=O)c1cccc(S)c1 + Cl", "type": "chlorination of a saturated carbon", "heat_of_reaction_kcal_per_mol": -26.5, "gibbs_energy_of_reaction_kcal_per_mol": -25.8}
{"reaction": "CC(=O)NCOC(=O)c1cccc(S)c1 + O ⇌ CC(=O)O + NCOC(=O)c1cccc(S)c1", "type": "hydrolysis of the C(=O)-N bond", "heat_of_reaction_kcal_per_mol": 4.3, "gibbs_energy_of_reaction_kcal_per_mol": 2.3}
{"reaction": "CC(=O)NCOC(=O)c1cccc(S)c1 + O[N+](=O)[O-] ⇌ CC(=O)NCOC(=O)c1cc(S)ccc1[N+](=O)[O-] + O", "type": "nitration of the aromatic ring with nitric acid", "heat_of_reaction_kcal_per_mol": -23.8, "gibbs_energy_of_reaction_kcal_per_mol": -21.6}
{"reaction": "CC(=O)NCOC(=O)c1cccc(S)c1 + C ⇌ CC(=O)NCOC=O + Cc1cccc(S)c1", "type": "exchange of groups with methane", "heat_of_reaction_kcal_per_mol": 10.4, "gibbs_energy_of_reaction_kcal_per_mol": 6.6}
{"reaction": "CC(=O)NCOC(=O)c1cccc(S)c1 + ClCl ⇌ CC(=O)NCOC(=O)c1cc(S)ccc1Cl + Cl", "type": "chlorination of the aromatic ring", "heat_of_reaction_kcal_per_mol": -23.9, "gibbs_energy_of_reaction_kcal_per_mol": -23.3}
{"reaction": "CC(=O)NCOC(=O)c1cccc(S)c1 + ClCl ⇌ O=C(CCl)NCOC(=O)c1cccc(S)c1 + Cl", "type": "chlorination of a saturated carbon", "heat_of_reaction_kcal_per_mol": -26.1, "gibbs_energy_of_reaction_kcal_per_mol": -24.6}
{"reaction": "c1ccc(CCNCc2ccccc2)cc1 + C ⇌ CCNCc1ccccc1 + Cc1ccccc1", "type": "exchange of groups with methane", "heat_of_reaction_kcal_per_mol": 4.0, "gibbs_energy_of_reaction_kcal_per_mol": 0.1}
{"reaction": "c1ccc(CCNCc2ccccc2)cc1 + ClCl ⇌ ClC(Cc1ccccc1)NCc1ccccc1 + Cl", "type": "chlorination of a saturated carbon", "heat_of_reaction_kcal_per_mol": -36.9, "gibbs_energy_of_reaction_kcal_per_mol": -36.0}
{"reaction": "c1ccc(CCNCc2ccccc2)cc1 + C ⇌ CNCCc1ccccc1 + Cc1ccccc1", "type": "exchange of groups with methane", "heat_of_reaction_kcal_per_mol": 4.5, "gibbs_energy_of_reaction_kcal_per_mol": 0.8}
{"reaction": "c1ccc(CCNCc2ccccc2)cc1 + O[N+](=O)[O-] ⇌ O=[N+]([O-])c1ccc(CCNCc2ccccc2)cc1 + O", "type": "nitration of the aromatic ring with nitric acid", "heat_of_reaction_kcal_per_mol": -30.9, "gibbs_energy_of_reaction_kcal_per_mol": -29.1}
{"reaction": "c1ccc(CCNCc2ccccc2)cc1 + ClCl ⇌ Clc1cccc(CNCCc2ccccc2)c1 + Cl", "type": "chlorination of the aromatic ring", "heat_of_reaction_kcal_per_mol": -29.7, "gibbs_energy_of_reaction_kcal_per_mol": -28.9}
{"reaction": "c1ccc(CCNCc2ccccc2)cc1 + O[N+](=O)[O-] ⇌ O=[N+]([O-])c1ccc(CNCCc2ccccc2)cc1 + O", "type": "nitration of the aromatic ring with nitric acid", "heat_of_reaction_kcal_per_mol": -31.6, "gibbs_energy_of_reaction_kcal_per_mol": -29.6}
{"reaction": "c1ccc(CCNCc2ccccc2)cc1 + ClCl ⇌ ClC(CNCc1ccccc1)c1ccccc1 + Cl", "type": "chlorination of a saturated carbon", "heat_of_reaction_kcal_per_mol": -29.7, "gibbs_energy_of_reaction_kcal_per_mol": -28.9}
{"reaction": "c1ccc(CCNCc2ccccc2)cc1 + ClCl ⇌ Clc1cccc(CCNCc2ccccc2)c1 + Cl", "type": "chlorination of the aromatic ring", "heat_of_reaction_kcal_per_mol": -29.4, "gibbs_energy_of_reaction_kcal_per_mol": -28.4}
{"reaction": "C=C(C)CC(N)=O + C ⇌ C=C(C)CC + NC=O", "type": "exchange of groups with methane", "heat_of_reaction_kcal_per_mol": 9.1, "gibbs_energy_of_reaction_kcal_per_mol": 7.2}
{"reaction": "C=C(C)CC(N)=O + ClCl ⇌ C=C(CCl)CC(N)=O + Cl", "type": "chlorination of a saturated carbon", "heat_of_reaction_kcal_per_mol": -26.9, "gibbs_energy_of_reaction_kcal_per_mol": -26.0}
{"reaction": "C=C(C)CC(N)=O + ClCl ⇌ C=C(C)C(Cl)C(N)=O + Cl", "type": "chlorination of a saturated carbon", "heat_of_reaction_kcal_per_mol": -27.4, "gibbs_energy_of_reaction_kcal_per_mol": -26.7}
{"reaction": "C=C(C)CC(N)=O + C=CC=C ⇌ CC1(CC(N)=O)CC=CCC1", "type": "Diels-Alder reaction with 1,3-butadiene", "heat_of_reaction_kcal_per_mol": -37.9, "gibbs_energy_of_reaction_kcal_per_mol": -22.4}
{"reaction": "C=C(C)CC(N)=O + [H][H] ⇌ CC(C)CC(N)=O", "type": "hydrogenation of the C=C bond", "heat_of_reaction_kcal_per_mol": -28.1, "gibbs_energy_of_reaction_kcal_per_mol": -19.5}
{"reaction": "C=C(C)CC(N)=O + O ⇌ CC(C)(O)CC(N)=O", "type": "addition of water to the C=C bond", "heat_of_reaction_kcal_per_mol": -15.4, "gibbs_energy_of_reaction_kcal_per_mol": -3.2}
{"reaction": "C=C(C)CC(N)=O + Br ⇌ CC(C)(Br)CC(N)=O", "type": "addition of hydrogen bromide to the C=C bond", "heat_of_reaction_kcal_per_mol": -18.3, "gibbs_energy_of_reaction_kcal_per_mol": -6.5}
{"reaction": "C=C(C)CC(N)=O + O ⇌ C=C(C)CC(=O)O + N", "type": "hydrolysis of the C(=O)-N bond", "heat_of_reaction_kcal_per_mol": 1.8, "gibbs_energy_of_reaction_kcal_per_mol": 2.1}
{"reaction": "CC(=O)C1CCCC(O[N+](=O)[O-])C1 + CO ⇌ COC(C)(O)C1CCCC(O[N+](=O)[O-])C1", "type": "addition of methanol to the carbonyl group", "heat_of_reaction_kcal_per_mol": -8.4, "gibbs_energy_of_reaction_kcal_per_mol": 5.5}
{"reaction": "CC(=O)C1CCCC(O[N+](=O)[O-])C1 + CN ⇌ CN=C(C)C1CCCC(O[N+](=O)[O-])C1 + O", "type": "imine formation with methylamine", "heat_of_reaction_kcal_per_mol": -0.8, "gibbs_energy_of_reaction_kcal_per_mol": 0.8}
{"reaction": "CC(=O)C1CCCC(O[N+](=O)[O-])C1 + C#N ⇌ CC(O)(C#N)C1CCCC(O[N+](=O)[O-])C1", "type": "addition of hydrogen cyanide to the carbonyl group", "heat_of_reaction_kcal_per_mol": -10.6, "gibbs_energy_of_reaction_kcal_per_mol": 1.5}
{"reaction": "CC(=O)C1CCCC(O[N+](=O)[O-])C1 + O ⇌ CC(=O)C1CCCC(O)C1 + O[N+](=O)[O-]", "type": "hydrolysis of the nitrate", "heat_of_reaction_kcal_per_mol": 6.2, "gibbs_energy_of_reaction_kcal_per_mol": 4.8}
{"reaction": "CC(=O)C1CCCC(O[N+](=O)[O-])C1 + ClCl ⇌ CC(=O)C1CCCC(O[N+](=O)[O-])C1Cl + Cl", "type": "chlorination of a saturated carbon", "heat_of_reaction_kcal_per_mol": -29.1, "gibbs_energy_of_reaction_kcal_per_mol": -28.1}
{"reaction": "CC(=O)C1CCCC(O[N+](=O)[O-])C1 + C ⇌ CC + O=CC1CCCC(O[N+](=O)[O-])C1", "type": "exchange of groups with methane", "heat_of_reaction_kcal_per_mol": 10.0, "gibbs_energy_of_reaction_kcal_per_mol": 9.3}
{"reaction": "CC(=O)C1CCCC(O[N+](=O)[O-])C1 + ClCl ⇌ CC(=O)C1CC(O[N+](=O)[O-])CCC1Cl + Cl", "type": "chlorination of a saturated carbon", "heat_of_reaction_kcal_per_mol": -31.4, "gibbs_energy_of_reaction_kcal_per_mol": -30.4}
{"reaction": "CC(=O)C1CCCC(O[N+](=O)[O-])C1 + [H][H] ⇌ CC(O)C1CCCC(O[N+](=O)[O-])C1", "type": "hydrogenation of the C=O bond", "heat_of_reaction_kcal_per_mol": -13.8, "gibbs_energy_of_reaction_kcal_per_mol": -4.6}
{"reaction": "CC(C)CC(=N)N + [H][H] ⇌ CC(C)CC(N)N", "type": "hydrogenation of the C=N bond", "heat_of_reaction_kcal_per_mol": -12.7, "gibbs_energy_of_reaction_kcal_per_mol": -4.0}
{"reaction": "CC(C)CC(=N)N + ClCl ⇌ CC(C)(Cl)CC(=N)N + Cl", "type": "chlorination of a saturated carbon", "heat_of_reaction_kcal_per_mol": -34.5, "gibbs_energy_of_reaction_kcal_per_mol": -33.1}
{"reaction": "CC(C)CC(=N)N + ClCl ⇌ CC(C)C(Cl)C(=N)N + Cl", "type": "chlorination of a saturated carbon", "heat_of_reaction_kcal_per_mol": -30.8, "gibbs_energy_of_reaction_kcal_per_mol": -29.8}
{"reaction": "CC(C)CC(=N)N + C ⇌ CCC(C)C + N=CN", "type": "exchange of groups with methane", "heat_of_reaction_kcal_per_mol": 6.3, "gibbs_energy_of_reaction_kcal_per_mol": 4.4}
{"reaction": "CC(C)CC(=N)N + C ⇌ CC + CCCC(=N)N", "type": "exchange of groups with methane", "heat_of_reaction_kcal_per_mol": 3.1, "gibbs_energy_of_reaction_kcal_per_mol": 2.1}
{"reaction": "COC(=O)C(O)C(=O)O + ClCl ⇌ O=C(O)C(O)C(=O)OCCl + Cl", "type": "chlorination of a saturated carbon", "heat_of_reaction_kcal_per_mol": -26.8, "gibbs_energy_of_reaction_kcal_per_mol": -26.2}
{"reaction": "COC(=O)C(O)C(=O)O + ClCl ⇌ COC(=O)C(O)(Cl)C(=O)O + Cl", "type": "chlorination of a saturated carbon", "heat_of_reaction_kcal_per_mol": -27.9, "gibbs_energy_of_reaction_kcal_per_mol": -26.8}
{"reaction": "COC(=O)C(O)C(=O)O + C ⇌ CC(=O)O + COC(=O)CO", "type": "exchange of groups with methane", "heat_of_reaction_kcal_per_mol": 0.1, "gibbs_energy_of_reaction_kcal_per_mol": -3.2}
{"reaction": "COC(=O)C(O)C(=O)O + CO ⇌ COC(=O)C(O)C(=O)OC + O", "type": "esterification with methanol", "heat_of_reaction_kcal_per_mol": -4.1, "gibbs_energy_of_reaction_kcal_per_mol": -3.6}
{"reaction": "COC(=O)C(O)C(=O)O + CN ⇌ CNC(=O)C(O)C(=O)OC + O", "type": "condensation of the acid with methylamine", "heat_of_reaction_kcal_per_mol": -10.8, "gibbs_energy_of_reaction_kcal_per_mol": -10.2}
{"reaction": "COC(=O)C(O)C(=O)O ⇌ COC(=O)C(=O)C(=O)O + [H][H]", "type": "loss of hydrogen from the alcohol", "heat_of_reaction_kcal_per_mol": 28.5, "gibbs_energy_of_reaction_kcal_per_mol": 19.0}
{"reaction": "COC(=O)C(O)C(=O)O ⇌ COC(=O)CO + O=C=O", "type": "loss of carbon dioxide", "heat_of_reaction_kcal_per_mol": -9.0, "gibbs_energy_of_reaction_kcal_per_mol": -20.2}
{"reaction": "COC(=O)C(O)C(=O)O + O ⇌ CO + O=C(O)C(O)C(=O)O", "type": "hydrolysis of the C(=O)-O bond", "heat_of_reaction_kcal_per_mol": 2.9, "gibbs_energy_of_reaction_kcal_per_mol": 2.4}
{"reaction": "SN1CCN(C2CC2)CC1 + [H][H] ⇌ CC(C)N1CCN(S)CC1", "type": "opening of the three-membered ring with hydrogen", "heat_of_reaction_kcal_per_mol": -35.1, "gibbs_energy_of_reaction_kcal_per_mol": -27.2}
{"reaction": "SN1CCN(C2CC2)CC1 + ClCl ⇌ SN1CCN(C2CC2)CC1Cl + Cl", "type": "chlorination of a saturated carbon", "heat_of_reaction_kcal_per_mol": -29.2, "gibbs_energy_of_reaction_kcal_per_mol": -28.6}
{"reaction": "SN1CCN(C2CC2)CC1 + [H][H] ⇌ CCCN1CCN(S)CC1", "type": "opening of the three-membered ring with hydrogen", "heat_of_reaction_kcal_per_mol": -31.7, "gibbs_energy_of_reaction_kcal_per_mol": -24.3}
{"reaction": "SN1CCN(C2CC2)CC1 + ClCl ⇌ SN1CCN(C2CC2)C(Cl)C1 + Cl", "type": "chlorination of a saturated carbon", "heat_of_reaction_kcal_per_mol": -29.4, "gibbs_energy_of_reaction_kcal_per_mol": -28.7}
{"reaction": "O=[N+]([O-])C1CNCCCC(C=NO)C1 + ClCl ⇌ O=[N+]([O-])C1(Cl)CNCCCC(C=NO)C1 + Cl", "type": "chlorination of a saturated carbon", "heat_of_reaction_kcal_per_mol": -26.0, "gibbs_energy_of_reaction_kcal_per_mol": -25.6}
{"reaction": "O=[N+]([O-])C1CNCCCC(C=NO)C1 + ClCl ⇌ O=[N+]([O-])C1CC(C=NO)CCCNC1Cl + Cl", "type": "chlorination of a saturated carbon", "heat_of_reaction_kcal_per_mol": -31.5, "gibbs_energy_of_reaction_kcal_per_mol": -31.4}
{"reaction": "O=[N+]([O-])C1CNCCCC(C=NO)C1 + C ⇌ C=NO + CC1CCCNCC([N+](=O)[O-])C1", "type": "exchange of groups with methane", "heat_of_reaction_kcal_per_mol": 6.5, "gibbs_energy_of_reaction_kcal_per_mol": 4.8}
{"reaction": "O=[N+]([O-])C1CNCCCC(C=NO)C1 + 3 [H][H] ⇌ NC1CNCCCC(C=NO)C1 + 2 O", "type": "reduction of the nitro group with hydrogen", "heat_of_reaction_kcal_per_mol": -101.5, "gibbs_energy_of_reaction_kcal_per_mol": -98.3}
{"reaction": "O=[N+]([O-])C1CNCCCC(C=NO)C1 + [H][H] ⇌ O=[N+]([O-])C1CNCCCC(CNO)C1", "type": "hydrogenation of the C=N bond", "heat_of_reaction_kcal_per_mol": -13.1, "gibbs_energy_of_reaction_kcal_per_mol": -3.4}
{"reaction": "C=Cc1ccc2cccc(Br)c2c1 + BrBr ⇌ BrCC(Br)c1ccc2cccc(Br)c2c1", "type": "addition of bromine to the C=C bond", "heat_of_reaction_kcal_per_mol": -26.3, "gibbs_energy_of_reaction_kcal_per_mol": -14.2}
{"reaction": "C=Cc1ccc2cccc(Br)c2c1 + O[N+](=O)[O-] ⇌ C=Cc1ccc2ccc([N+](=O)[O-])c(Br)c2c1 + O", "type": "nitration of the aromatic ring with nitric acid", "heat_of_reaction_kcal_per_mol": -22.8, "gibbs_energy_of_reaction_kcal_per_mol": -21.6}
{"reaction": "C=Cc1ccc2cccc(Br)c2c1 + ClCl ⇌ C=Cc1ccc2cccc(Br)c2c1Cl + Cl", "type": "chlorination of the aromatic ring", "heat_of_reaction_kcal_per_mol": -18.1, "gibbs_energy_of_reaction_kcal_per_mol": -17.3}
{"reaction": "C=Cc1ccc2cccc(Br)c2c1 + ClCl ⇌ C=Cc1ccc2ccc(Cl)c(Br)c2c1 + Cl", "type": "chlorination of the aromatic ring", "heat_of_reaction_kcal_per_mol": -27.2, "gibbs_energy_of_reaction_kcal_per_mol": -26.6}
{"reaction": "C=Cc1ccc2cccc(Br)c2c1 + O[N+](=O)[O-] ⇌ C=Cc1ccc2c([N+](=O)[O-])ccc(Br)c2c1 + O", "type": "nitration of the aromatic ring with nitric acid", "heat_of_reaction_kcal_per_mol": -25.8, "gibbs_energy_of_reaction_kcal_per_mol": -24.4}
{"reaction": "C=Cc1ccc2cccc(Br)c2c1 + Cl ⇌ CC(Cl)c1ccc2cccc(Br)c2c1", "type": "addition of hydrogen chloride to the C=C bond", "heat_of_reaction_kcal_per_mol": -14.0, "gibbs_energy_of_reaction_kcal_per_mol": -3.1}
{"reaction": "C=Cc1ccc2cccc(Br)c2c1 + C=CC=C ⇌ Brc1cccc2ccc(C3CC=CCC3)cc12", "type": "Diels-Alder reaction with 1,3-butadiene", "heat_of_reaction_kcal_per_mol": -37.4, "gibbs_energy_of_reaction_kcal_per_mol": -22.3}
{"reaction": "C=Cc1ccc2cccc(Br)c2c1 + Cl ⇌ C=Cc1ccc2cccc(Cl)c2c1 + Br", "type": "exchange of bromine for chlorine", "heat_of_reaction_kcal_per_mol": 1.0, "gibbs_energy_of_reaction_kcal_per_mol": 1.0}
{"reaction": "C=Cc1c[nH]c2cc(C3CC3)ccc12 + O[N+](=O)[O-] ⇌ C=Cc1c[nH]c2c([N+](=O)[O-])c(C3CC3)ccc12 + O", "type": "nitration of the aromatic ring with nitric acid", "heat_of_reaction_kcal_per_mol": -30.6, "gibbs_energy_of_reaction_kcal_per_mol": -28.6}
{"reaction": "C=Cc1c[nH]c2cc(C3CC3)ccc12 + Cl ⇌ ClCCc1c[nH]c2cc(C3CC3)ccc12", "type": "addition of hydrogen chloride to the C=C bond", "heat_of_reaction_kcal_per_mol": -13.1, "gibbs_energy_of_reaction_kcal_per_mol": -2.5}
{"reaction": "C=Cc1c[nH]c2cc(C3CC3)ccc12 + [H][H] ⇌ C=Cc1c[nH]c2cc(CCC)ccc12", "type": "opening of the three-membered ring with hydrogen", "heat_of_reaction_kcal_per_mol": -36.0, "gibbs_energy_of_reaction_kcal_per_mol": -28.3}
{"reaction": "C=Cc1c[nH]c2cc(C3CC3)ccc12 + Br ⇌ BrCCc1c[nH]c2cc(C3CC3)ccc12", "type": "addition of hydrogen bromide to the C=C bond", "heat_of_reaction_kcal_per_mol": -14.7, "gibbs_energy_of_reaction_kcal_per_mol": -3.6}
{"reaction": "C=Cc1c[nH]c2cc(C3CC3)ccc12 + C=CC=C ⇌ C1=CCC(c2c[nH]c3cc(C4CC4)ccc23)CC1", "type": "Diels-Alder reaction with 1,3-butadiene", "heat_of_reaction_kcal_per_mol": -37.1, "gibbs_energy_of_reaction_kcal_per_mol": -22.1}
{"reaction": "C=Cc1c[nH]c2cc(C3CC3)ccc12 + Cl ⇌ CC(Cl)c1c[nH]c2cc(C3CC3)ccc12", "type": "addition of hydrogen chloride to the C=C bond", "heat_of_reaction_kcal_per_mol": -14.2, "gibbs_energy_of_reaction_kcal_per_mol": -3.3}
{"reaction": "C=Cc1c[nH]c2cc(C3CC3)ccc12 + O ⇌ OCCc1c[nH]c2cc(C3CC3)ccc12", "type": "addition of water to the C=C bond", "heat_of_reaction_kcal_per_mol": -7.2, "gibbs_energy_of_reaction_kcal_per_mol": 4.0}
{"reaction": "C=Cc1c[nH]c2cc(C3CC3)ccc12 + ClCl ⇌ C=Cc1c[nH]c2cc(C3CC3Cl)ccc12 + Cl", "type": "chlorination of a saturated carbon", "heat_of_reaction_kcal_per_mol": -28.2, "gibbs_energy_of_reaction_kcal_per_mol": -27.8}